Geometry and vibrations, computed (gas phase, Å, at the energy minimum):

**FC(F)(F)Oc1ccnnc1, C5H3F3N2O**

Frequencies (harmonic, cm-1): 40, 82, 149, 214, 323, 355, 387, 434, 526, 534, 628, 635, 679, 718, 754, 843, 856, 935, 951, 987, 1012, 1067, 1132, 1186, 1226, 1248, 1283, 1310, 1327, 1416, 1480, 1614, 1628, 3199, 3203, 3242
Zero-point energy: 2.331 eV
Entropy at 298.15 K (vibrations below 60 cm^-1 counted as 60): 386.7 J/(mol K)
Rotational constants (GHz): 2.989, 0.679, 0.612

14
C5H3F3N2O
H 2.264 1.161 0.546
F -0.859 2.215 -2.503
C -0.470 -0.782 0.357
N 1.106 -1.492 2.043
N 1.917 -0.481 1.724
F -2.035 1.318 -0.941
C 1.571 0.361 0.763
C -0.036 -1.626 1.381
C -0.931 1.198 -1.674
O 0.191 1.218 -0.914
C 0.379 0.251 0.046
H -0.647 -2.464 1.687
F -1.038 0.075 -2.379
H -1.413 -0.953 -0.136

**C1CC[C@H]2CNCCC[C@H]2C1, C10H19N**

Frequencies (harmonic, cm-1): 112, 121, 158, 235, 273, 298, 310, 330, 362, 394, 438, 493, 527, 605, 627, 726, 766, 812, 836, 857, 870, 880, 912, 935, 951, 981, 996, 1011, 1049, 1063, 1088, 1096, 1111, 1124, 1148, 1168, 1196, 1212, 1240, 1257, 1269, 1285, 1295, 1309, 1324, 1330, 1354, 1363, 1371, 1380, 1383, 1389, 1393, 1408, 1413, 1422, 1482, 1483, 1490, 1496, 1499, 1504, 1506, 1511, 1522, 2951, 2966, 2984, 2995, 3012, 3015, 3025, 3028, 3028, 3034, 3050, 3060, 3061, 3067, 3075, 3078, 3081, 3087, 3565
Zero-point energy: 7.681 eV
Entropy at 298.15 K (vibrations below 60 cm^-1 counted as 60): 399.6 J/(mol K)
Rotational constants (GHz): 1.902, 0.888, 0.719

30
C10H19N
H 0.084 -0.259 -2.547
H 3.295 0.385 -0.963
C -0.438 -0.966 0.097
H 1.444 -1.957 -1.395
H -0.389 1.429 -2.425
C -1.393 0.051 2.225
C 1.962 -1.285 -0.706
C -1.358 -1.165 1.306
C -1.846 1.280 1.447
H 2.858 -1.817 -0.385
H -1.857 2.160 2.093
C 0.059 0.605 -1.868
H -1.045 -2.054 1.858
H -0.399 0.231 2.643
H 0.065 1.782 0.591
H 1.158 -1.851 1.200
H -2.874 1.125 1.105
H 1.716 1.789 -2.015
C -0.845 0.303 -0.669
H -0.604 -1.816 -0.577
H -2.061 -0.137 3.067
C -0.938 1.522 0.248
C 2.413 -0.030 -1.454
N 1.398 1.014 -1.455
H -1.297 2.377 -0.332
H -2.375 -1.356 0.948
H 2.716 -0.325 -2.469
C 1.044 -1.027 0.491
H -1.848 0.112 -1.072
H 1.353 -0.119 1.011